Reaction enthalpies from bond strengths, calculated (gas phase, 298.15 K, bond dissociation enthalpies in kJ/mol, from a machine-learned potential, ±2 kJ/mol)

C1CC1C1COC(C2CC2)C1 + F → FC1CC1 + C1COC(C2CC2)C1: ΔH 64.2 kJ/mol
  broken: C-C in C1CC1C1COC(C2CC2)C1 404.8, F-H in F 570.3
  formed: C-F in FC1CC1 501.2, C-H in C1COC(C2CC2)C1 409.7